## Bond dissociation enthalpies (computed, isolated molecules, 298.15 K, ±0.4 kcal/mol)

### C#CN1CCC(F)CC1

bond: radicals formed, bond dissociation enthalpy (kcal/mol)
- C-H: C#CN1[CH]CC(F)CC1 + [H] (hydrogen atom), 94.2
- C-H: C#CN1CC[C](F)CC1 + [H] (hydrogen atom), 98.8
- C-H: C#CN1C[CH]C(F)CC1 + [H] (hydrogen atom), 101.9
- C-H: [C]#CN1CCC(F)CC1 + [H] (hydrogen atom), 113.1
- C-N: [C]#C + FC1CC[N]CC1, 114.9
- C-F: C#CN1CC[CH]CC1 + [F] (fluorine atom), 115.2

### OCC1CCCCCS1

- C-C: [CH2]O + [CH]1CCCCCS1, 80.2
- C-H: OC[C]1CCCCCS1 + [H] (hydrogen atom), 92.2
- C-H: OCC1CCCC[CH]S1 + [H] (hydrogen atom), 93.5
- C-H: O[CH]C1CCCCCS1 + [H] (hydrogen atom), 94.3
- C-H: OCC1[CH]CCCCS1 + [H] (hydrogen atom), 95.8
- C-O: [OH] (hydroxyl radical) + [CH2]C1CCCCCS1, 95.8
- C-H: OCC1C[CH]CCCS1 + [H] (hydrogen atom), 96.6
- C-H: OCC1CC[CH]CCS1 + [H] (hydrogen atom), 97.1
- C-H: OCC1CCC[CH]CS1 + [H] (hydrogen atom), 97.5
- O-H: [O]CC1CCCCCS1 + [H] (hydrogen atom), 106.9

### CSC1CCC1=O

- C-S: C[S] + O=C1[CH]CC1, 67.2
- C-S: [CH3] (methyl radical) + O=C1CCC1[S], 74.3
- C-H: CS[C]1CCC1=O + [H] (hydrogen atom), 81.1
- C-H: CSC1C[CH]C1=O + [H] (hydrogen atom), 93.8
- C-H: [CH2]SC1CCC1=O + [H] (hydrogen atom), 94.8
- C-H: CSC1[CH]CC1=O + [H] (hydrogen atom), 101.0

### O=C(O)OCCF

- C-O: [O]C(=O)O + [CH2]CF, 89.5
- C-C: [CH2]OC(=O)O + [CH2]F, 91.2
- C-H: O=C(O)O[CH]CF + [H] (hydrogen atom), 98.5
- C-H: O=C(O)OC[CH]F + [H] (hydrogen atom), 99.4
- C-O: O=[C]O + [O]CCF, 102.0
- O-H: [O]C(=O)OCCF + [H] (hydrogen atom), 110.9
- C-O: O=[C]OCCF + [OH] (hydroxyl radical), 112.3
- C-F: [CH2]COC(=O)O + [F] (fluorine atom), 112.4

### CC(O)CCC(N)=O

- C-C: [CH3] (methyl radical) + NC(=O)CC[CH]O, 84.5
- C-C: C[CH]O + [CH2]CC(N)=O, 88.6
- C-C: [CH2]CC(C)O + N[C]=O, 88.8
- C-C: [CH2]C(C)O + [CH2]C(N)=O, 89.1
- C-H: C[C](O)CCC(N)=O + [H] (hydrogen atom), 92.0
- C-H: CC(O)C[CH]C(N)=O + [H] (hydrogen atom), 94.2
- C-O: C[CH]CCC(N)=O + [OH] (hydroxyl radical), 98.0
- C-H: CC(O)[CH]CC(N)=O + [H] (hydrogen atom), 99.1
- C-N: CC(O)CC[C]=O + [NH2] (amino radical), 99.8
- C-H: [CH2]C(O)CCC(N)=O + [H] (hydrogen atom), 102.8
- O-H: CC([O])CCC(N)=O + [H] (hydrogen atom), 106.3
- N-H: CC(O)CCC([NH])=O + [H] (hydrogen atom), 113.0

### C=C(C)C=C=O

- C-H: [CH2]C(=C)C=C=O + [H] (hydrogen atom), 90.1
- C-H: C=C(C)[C]=C=O + [H] (hydrogen atom), 97.3
- C-C: C=[C]C=C=O + [CH3] (methyl radical), 97.7
- C-C: C=[C]C + [CH]=C=O, 105.1
- C-H: [CH]=C(C)C=C=O + [H] (hydrogen atom), 113.1

### CCC=CCN

- C-N: [CH2]C=CCC + [NH2] (amino radical), 70.9
- C-C: [CH3] (methyl radical) + [CH2]C=CCN, 75.0
- C-H: CCC=C[CH]N + [H] (hydrogen atom), 77.9
- C-H: C[CH]C=CCN + [H] (hydrogen atom), 84.9
- C-C: [CH]=CCC + [CH2]N, 93.9
- C-C: [CH2]C (ethyl radical) + [CH]=CCN, 100.3
- N-H: CCC=CC[NH] + [H] (hydrogen atom), 100.4
- C-H: [CH2]CC=CCN + [H] (hydrogen atom), 101.6
- C-H: CC[C]=CCN + [H] (hydrogen atom), 108.1
- C-H: CCC=[C]CN + [H] (hydrogen atom), 108.3